Isomers, computed (isolated molecules, 298.15 K, machine-learned potential, ±0.8 kJ/mol)

C6H10N2O2

| isomer | enthalpy above the lowest of these (kJ/mol) |
| --- | --- |
| C=C[C@@H](C)N/C=C\[N+](=O)[O-] | 0 |
| C=C[C@@H](C)N/C=C/[N+](=O)[O-] | 15 |

C6H6FNO2

| isomer | enthalpy above the lowest of these (kJ/mol) |
| --- | --- |
| N#CCCOC(=O)/C=C/F | 0 |
| N#CCCOC(=O)/C=C\F | 11 |

C10H14O

| isomer | enthalpy above the lowest of these (kJ/mol) |
| --- | --- |
| C=CC/C=C\C(=C)CC(C)=O | 16 |
| C=CC/C=C/C(=C)CC(C)=O | 0 |